# Calculated bond strengths (isolated molecules, 298.15 K, machine-learned potential, ±0.5 kcal/mol)

## C[Si](C)(C)C1C=CNC=C1

| bond | radicals formed | bond dissociation enthalpy (kcal/mol) |
| --- | --- | --- |
| C-Si | [CH3] (methyl radical) + C[Si](C)C1C=CNC=C1 | 92.1 |
| C-Si | C[Si](C)C + [CH]1C=CNC=C1 | 61.5 |
| C-H | [CH2][Si](C)(C)C1C=CNC=C1 + [H] (hydrogen atom) | 100.9 |
| C-H | C[Si](C)(C)[C]1C=CNC=C1 + [H] (hydrogen atom) | 68.9 |
| C-H | C[Si](C)(C)C1[C]=CNC=C1 + [H] (hydrogen atom) | 112.7 |
| C-H | C[Si](C)(C)C1C=[C]NC=C1 + [H] (hydrogen atom) | 110.1 |
| N-H | C[Si](C)(C)C1C=C[N]C=C1 + [H] (hydrogen atom) | 76.3 |

## CC(=O)Nc1ccc(N)o1

| bond | radicals formed | bond dissociation enthalpy (kcal/mol) |
| --- | --- | --- |
| C-C | [CH3] (methyl radical) + Nc1ccc(N[C]=O)o1 | 89.8 |
| C-N | C[C]=O (acetyl radical) + [NH]c1ccc(N)o1 | 66.8 |
| C-N | CC([NH])=O + Nc1cc[c]o1 | 117.6 |
| C-N | CC(=O)Nc1cc[c]o1 + [NH2] (amino radical) | 111.4 |
| C-H | [CH2]C(=O)Nc1ccc(N)o1 + [H] (hydrogen atom) | 98.0 |
| N-H | CC(=O)[N]c1ccc(N)o1 + [H] (hydrogen atom) | 78.8 |
| C-H | CC(=O)Nc1[c]cc(N)o1 + [H] (hydrogen atom) | 120.0 |
| C-H | CC(=O)Nc1c[c]c(N)o1 + [H] (hydrogen atom) | 120.6 |
| N-H | CC(=O)Nc1ccc([NH])o1 + [H] (hydrogen atom) | 75.3 |

## COC(=O)C(C)(C)CS

| bond | radicals formed | bond dissociation enthalpy (kcal/mol) |
| --- | --- | --- |
| C-O | [CH3] (methyl radical) + CC(C)(CS)C([O])=O | 87.5 |
| C-O | C[O] (methoxy radical) + CC(C)([C]=O)CS | 100.1 |
| C-C | CO[C]=O + C[C](C)CS | 89.1 |
| C-C | COC(=O)[C](C)CS + [CH3] (methyl radical) | 79.7 |
| C-C | COC(=O)[C](C)C + [CH2]S | 74.3 |
| C-S | [CH2]C(C)(C)C(=O)OC + [SH] (sulfanyl radical) | 76.1 |
| C-H | [CH2]OC(=O)C(C)(C)CS + [H] (hydrogen atom) | 99.5 |
| C-H | [CH2]C(C)(CS)C(=O)OC + [H] (hydrogen atom) | 102.5 |
| C-H | COC(=O)C(C)(C)[CH]S + [H] (hydrogen atom) | 95.8 |
| S-H | COC(=O)C(C)(C)C[S] + [H] (hydrogen atom) | 87.3 |